Computed bonds broken and formed (isolated molecules, 298.15 K, bond dissociation enthalpies in kcal/mol, from a machine-learned potential, ±0.6 kcal/mol)

Nc1cccc(CCS)c1 + CCl -> CS + Nc1cccc(CCCl)c1: ΔH -0.3 kcal/mol
  broken: S-C in Nc1cccc(CCS)c1 76.1, C-Cl in CCl 83.6
  formed: S-C in CS 74.4, C-Cl in Nc1cccc(CCCl)c1 85.6

O=C(O)c1cccc(CCBr)c1 + Br -> O=C(O)c1cccc(Br)c1 + CCBr: ΔH 6.9 kcal/mol
  broken: C-C in O=C(O)c1cccc(CCBr)c1 101.1, Br-H in Br 87.2
  formed: C-Br in O=C(O)c1cccc(Br)c1 81.8, C-H in CCBr 99.6